Enthalpies of isomers, calculated (gas phase, 298.15 K, machine-learned potential, ±1 kJ/mol)

C12H14O2S

| isomer | ΔH relative to the lowest isomer listed (kJ/mol) |
| --- | --- |
| COc1ccc(/C=C/C=C/[S@@](C)=O)cc1 | 0 |
| COc1ccc(/C=C/C=C\[S@@](C)=O)cc1 | 9 |
| COc1ccc(/C=C\C=C\[S@@](C)=O)cc1 | 10 |
| COc1ccc(/C=C\C=C/[S@@](C)=O)cc1 | 21 |

C7H9NO3

| isomer | ΔH relative to the lowest isomer listed (kJ/mol) |
| --- | --- |
| CC(=O)OC/C(O)=C/CC#N | 0 |
| CC(=O)OC/C(O)=C\CC#N | 15 |

C4H4FNO

| isomer | ΔH relative to the lowest isomer listed (kJ/mol) |
| --- | --- |
| FCc1cnco1 | 0 |
| N#C/C=C/[C@@H](O)F | 5 |
| N#CC(=O)CCF | 11 |
| Nc1ccc(F)o1 | 14 |
| N#CC/C(O)=C/F | 25 |
| Nc1cocc1F | 43 |
| N#C[C@@H]1O[C@H]1CF | 104 |